Tautomeric equilibria, computed (gas phase, 298.15 K, machine-learned potential, ±0.4 kcal/mol)

| tautomer A | tautomer B | ΔH (A to B) (kcal/mol) | ΔG (A to B) (kcal/mol) | B at equilibrium (%) |
| --- | --- | --- | --- | --- |
| O=C(O)C(NC1CO1)B(O)O | OB(O)C(NC1CO1)=C(O)O | 12.8 | 13.3 | <1 |
| COC(=O)c1nnc[nH]1 | COC(O)=C1N=CN=N1 | 23.4 | 24.0 | <1 |
| COC(=O)c1nnc[nH]1 | COC(=O)c1nc[nH]n1 | -1.9 | -1.9 | 96 |
| COC(=O)c1nnc[nH]1 | COC(=O)C1N=CN=N1 | 27.2 | 26.8 | <1 |
| COC(=O)c1nnc[nH]1 | COC(=O)c1ncn[nH]1 | -5.0 | -4.9 | >99 |
| CB(C)CC=O | CB(C)C=CO | 2.6 | 3.3 | <1 |
| CC(=O)N1CCOCC1 | C=C(O)N1CCOCC1 | 23.1 | 23.6 | <1 |